## Bond lengths and angles (calculated, isolated molecules, atoms numbered as in the SMILES, hydrogens last)

### CN(C)CN(C)/C=C/C(N)=O

bond	length (Å)
C1-N2	1.454
N2-C3	1.452
N2-C4	1.451
C4-N5	1.438
N5-C6	1.445
N5-C7	1.355
C7=C8	1.351
C8-C9	1.468
C9-N10	1.372
C9=O11	1.222
C1-H12	1.088
C1-H13	1.088
C1-H14	1.101
C3-H15	1.088
C3-H16	1.101
C3-H17	1.089
C4-H18	1.092
C4-H19	1.100
C6-H20	1.093
C6-H21	1.090
C6-H22	1.086
C7-H23	1.084
C8-H24	1.080
N10-H25	1.002
N10-H26	1.004

angle	value (degrees)
C1-N2-C3	110.6
C1-N2-C4	111.2
C3-N2-C4	110.1
N2-C4-N5	112.4
C4-N5-C6	117.7
C4-N5-C7	120.4
C6-N5-C7	119.4
N5-C7-C8	126.9
C7-C8-C9	117.9
C8-C9-N10	114.9
C8-C9-O11	124.2
N10-C9-O11	120.9

### CN(C)CN(C)/C=C\C(N)=O

bond	length (Å)
C1-N2	1.453
N2-C3	1.454
N2-C4	1.443
C4-N5	1.458
N5-C6	1.449
N5-C7	1.353
C7=C8	1.359
C8-C9	1.464
C9-N10	1.374
C9=O11	1.225
C1-H12	1.098
C1-H13	1.089
C1-H14	1.090
C3-H15	1.089
C3-H16	1.097
C3-H17	1.090
C4-H18	1.091
C4-H19	1.090
C6-H20	1.090
C6-H21	1.087
C6-H22	1.089
C7-H23	1.086
C8-H24	1.081
N10-H25	1.004
N10-H26	1.002

angle	value (degrees)
C1-N2-C3	110.7
C1-N2-C4	112.4
C3-N2-C4	112.8
N2-C4-N5	116.9
C4-N5-C6	119.1
C4-N5-C7	118.6
C6-N5-C7	122.2
N5-C7-C8	130.0
C7-C8-C9	126.7
C8-C9-N10	114.5
C8-C9-O11	124.7
N10-C9-O11	120.6

### Cc1ncc(NS(=O)(=O)C2CCCCCC2)cc1Oc1nnn[nH]1

bond	length (Å)
C1-C2	1.497
C2:N3	1.337
N3:C4	1.330
C4:C5	1.395
C5-N6	1.404
N6-S7	1.662
S7=O8	1.428
S7=O9	1.428
S7-C10	1.790
C10-C11	1.533
C11-C12	1.532
C12-C13	1.530
C13-C14	1.530
C14-C15	1.530
C15-C16	1.530
C5:C17	1.390
C17:C18	1.378
C18-O19	1.401
O19-C20	1.330
C20:N21	1.308
N21:N22	1.368
N22:N23	1.283
N23:N24	1.353
C18:C2	1.389
N24:C20	1.338
C16-C10	1.524
C1-H25	1.089
C1-H26	1.085
C1-H27	1.090
C4-H28	1.084
N6-H29	1.010
C10-H30	1.095
C11-H31	1.092
C11-H32	1.090
C12-H33	1.092
C12-H34	1.090
C13-H35	1.092
C13-H36	1.092
C14-H37	1.093
C14-H38	1.091
C15-H39	1.091
C15-H40	1.093
C16-H41	1.093
C16-H42	1.093
C17-H43	1.080
N24-H44	1.004

angle	value (degrees)
C1-C2-N3	118.7
C1-C2-C18	122.0
N3-C2-C18	119.4
C2-N3-C4	119.2
N3-C4-C5	123.8
C4-C5-N6	120.0
C4-C5-C17	117.8
N6-C5-C17	122.2
C5-N6-S7	122.2
N6-S7-O8	107.1
N6-S7-O9	104.2
N6-S7-C10	105.6
O8-S7-O9	121.0
O8-S7-C10	107.7

### OCCC/N=C\C(F)(F)F

bond	length (Å)
O1-C2	1.414
C2-C3	1.521
C3-C4	1.525
C4-N5	1.460
N5=C6	1.263
C6-C7	1.521
C7-F8	1.336
C7-F9	1.333
C7-F10	1.336
O1-H11	0.964
C2-H12	1.089
C2-H13	1.097
C3-H14	1.091
C3-H15	1.092
C4-H16	1.092
C4-H17	1.089
C6-H18	1.085

angle	value (degrees)
O1-C2-C3	113.3
C2-C3-C4	113.7
C3-C4-N5	110.0
C4-N5-C6	122.2
N5-C6-C7	126.7
C6-C7-F8	112.1
C6-C7-F9	109.5
C6-C7-F10	112.1
F8-C7-F9	107.7
F8-C7-F10	107.6
F9-C7-F10	107.6

### C1CCc2c(nnnc2/N=N/[C@H]2CNCCC[C@H]3CCC[C@@H]32)C1

bond	length (Å)
C1-C2	1.525
C2-C3	1.525
C3-C4	1.502
C4:C5	1.385
C5:N6	1.345
N6:N7	1.313
N7:N8	1.326
N8:C9	1.328
C9-N10	1.427
N10=N11	1.242
N11-C12	1.470
C12-C13	1.541
C13-N14	1.450
N14-C15	1.454
C15-C16	1.525
C16-C17	1.533
C17-C18	1.523
C18-C19	1.534
C19-C20	1.543
C20-C21	1.537
C21-C22	1.533
C5-C23	1.500
C23-C1	1.524
C9:C4	1.388
C22-C12	1.531
C22-C18	1.538
C1-H24	1.089
C1-H25	1.093
C2-H26	1.093
C2-H27	1.090
C3-H28	1.094
C3-H29	1.091
C12-H30	1.093
C13-H31	1.099
C13-H32	1.091
N14-H33	1.008
C15-H34	1.091
C15-H35	1.100
C16-H36	1.091
C16-H37	1.092
C17-H38	1.093
C17-H39	1.093
C18-H40	1.099
C19-H41	1.092
C19-H42	1.089
C20-H43	1.089
C20-H44	1.089
C21-H45	1.089
C21-H46	1.094
C22-H47	1.094
C23-H48	1.089
C23-H49	1.093

angle	value (degrees)
C2-C1-C23	110.4
C1-C2-C3	110.5
C2-C3-C4	111.7
C3-C4-C5	123.2
C3-C4-C9	123.2
C5-C4-C9	113.6
C4-C5-N6	121.7
C4-C5-C23	121.9
N6-C5-C23	116.4
C5-N6-N7	120.6
N6-N7-N8	121.4
N7-N8-C9	118.9
N8-C9-N10	116.7
N8-C9-C4	123.8

### C1CCc2c(nnnc2/N=N/[C@H]2CNCCC[C@@H]3CCC[C@H]32)C1

bond	length (Å)
C1-C2	1.524
C2-C3	1.524
C3-C4	1.504
C4:C5	1.388
C5:N6	1.344
N6:N7	1.314
N7:N8	1.325
N8:C9	1.327
C9-N10	1.430
N10=N11	1.242
N11-C12	1.480
C12-C13	1.529
C13-N14	1.463
N14-C15	1.462
C15-C16	1.522
C16-C17	1.527
C17-C18	1.532
C18-C19	1.543
C19-C20	1.528
C20-C21	1.524
C21-C22	1.535
C5-C23	1.501
C23-C1	1.524
C9:C4	1.390
C22-C12	1.527
C22-C18	1.553
C1-H24	1.089
C1-H25	1.093
C2-H26	1.090
C2-H27	1.093
C3-H28	1.093
C3-H29	1.091
C12-H30	1.096
C13-H31	1.088
C13-H32	1.094
N14-H33	1.009
C15-H34	1.100
C15-H35	1.092
C16-H36	1.092
C16-H37	1.092
C17-H38	1.096
C17-H39	1.094
C18-H40	1.087
C19-H41	1.092
C19-H42	1.091
C20-H43	1.093
C20-H44	1.089
C21-H45	1.090
C21-H46	1.091
C22-H47	1.094
C23-H48	1.089
C23-H49	1.093

angle	value (degrees)
C2-C1-C23	110.2
C1-C2-C3	110.2
C2-C3-C4	111.4
C3-C4-C5	122.5
C3-C4-C9	124.2
C5-C4-C9	113.2
C4-C5-N6	121.9
C4-C5-C23	122.3
N6-C5-C23	115.8
C5-N6-N7	120.6
N6-N7-N8	121.2
N7-N8-C9	119.1
N8-C9-N10	113.8
N8-C9-C4	123.9